# Proton affinities (computed, isolated molecules, 298.15 K, machine-learned potential, ±0.5 kcal/mol)

## COCOC(=O)C(N)SC

ion formed: atom, proton affinity (kcal/mol)
- COCOC(=O)C([NH3+])SC: N, 218.7
- COCOC(=[OH+])C(N)SC: O, 209.1
- COCOC(=O)C(N)[SH+]C: S, 202.4

## C#Cc1nc(CN)co1

- C#Cc1nc(C[NH3+])co1: N, 220.3
- C#Cc1[nH+]c(CN)co1: N, 219.9

## CCc1cc(C(=O)O)ccn1

- CCc1cc(C(=O)O)cc[nH+]1: N, 223.0
- CCc1cc(C(O)=[OH+])ccn1: O, 190.8